## Enthalpies of isomers (computed, gas phase, 298.15 K)

### C5H12N4O2S2 (±0.2 kcal/mol)

isomer: relative enthalpy (kcal/mol)
NN[C@@H]1C[C@@H](N)[C@@H]([N+](=O)[O-])S[C@H]1S: 3.4
NN[C@@H]1C[C@@H](N)[C@H]([N+](=O)[O-])S[C@@H]1S: 3.1
NN[C@@H]1C[C@@H](N)[C@H]([N+](=O)[O-])S[C@H]1S: 0.8
NN[C@@H]1C[C@@H](N)[C@@H]([N+](=O)[O-])S[C@@H]1S: 0.0

### C4H8BNO5 (±0.2 kcal/mol)

O=C(O)[C@@H](N[C@@H]1CO1)B(O)O: 1.9
O=C(O)[C@@H](N[C@H]1CO1)B(O)O: 0.0

### C8H13FN6O (±0.3 kcal/mol)

ON[C@@H]1CCCN[C@H]1/C(F)=N/c1nnc[nH]1: 3.8
ON[C@@H]1CCCN[C@@H]1/C(F)=N/c1nnc[nH]1: 3.6
ON[C@@H]1CCCN[C@H]1/C(F)=N\c1nnc[nH]1: 0.4
ON[C@@H]1CCCN[C@@H]1/C(F)=N\c1nnc[nH]1: 0.0

### C8H13NO4 (±0.2 kcal/mol)

CC(=O)O[C@@H]1C[C@H](N(C)C)C(=O)O1: 1.0
CC(=O)O[C@@H]1C[C@@H](N(C)C)C(=O)O1: 0.0

### C14H22N4OS (±0.9 kcal/mol)

C#C[C@@H]1SC[C@@]1(C)/N=N/[C@]12NC[C@@H](C(C)C)[C@H]1NCO2: 98.9
c1cc(CN[C@@]23CCCC[C@]24CCN[C@@H]4SCN3)on1: 53.4
Nc1c(S)c(NC[C@@H]2CCNN2)cc2c1OCCCC2: 41.4
c1cncc(SCNC[C@@]23CCCN[C@H]2CNCO3)c1: 37.0
CC(C)[C@@]12CCCC[C@@H]1S[C@H](CO)Nc1nncnc12: 35.7
CC[C@@H]1NCC[C@@]2(NC(=O)c3cnc[nH]3)SCCC[C@@H]12: 0.0

### C6H14N4OS (±0.2 kcal/mol)

NC[C@@H]1N[C@@H](S)NC[C@H]1C(N)=O: 2.7
NC[C@@H]1N[C@H](S)NC[C@H]1C(N)=O: 2.5
NC[C@@H]1N[C@@H](S)NC[C@@H]1C(N)=O: 0.9
NC[C@@H]1N[C@H](S)NC[C@@H]1C(N)=O: 0.0